Deprotonation enthalpies, calculated (gas phase, 298.15 K, ±2 kJ/mol)

CCc1nccc(OC(C)=O)n1

| ion formed | atom | deprotonation enthalpy (kJ/mol) |
| --- | --- | --- |
| [CH2-]C(=O)Oc1ccnc(CC)n1 | C | 1476.6 |

NCc1ccc2cc(Br)oc2c1

| ion formed | atom | deprotonation enthalpy (kJ/mol) |
| --- | --- | --- |
| [NH-]Cc1ccc2cc(Br)oc2c1 | N | 1617.3 |

CC(=O)CC1CN1C#N

| ion formed | atom | deprotonation enthalpy (kJ/mol) |
| --- | --- | --- |
| [CH2-]C(=O)CC1CN1C#N | C | 1484.4 |

CN(C)c1cccc(NCC(C)(C)C)c1

| ion formed | atom | deprotonation enthalpy (kJ/mol) |
| --- | --- | --- |
| CN(C)c1cccc([N-]CC(C)(C)C)c1 | N | 1510.2 |

COCNC(=S)NS

| ion formed | atom | deprotonation enthalpy (kJ/mol) |
| --- | --- | --- |
| COCNC(=S)N[S-] | S | 1357.7 |
| COCNC(=S)[N-]S | N | 1402.5 |
| COC[N-]C(=S)NS | N | 1421.1 |

CCc1ccc(NC(C)=O)cc1

| ion formed | atom | deprotonation enthalpy (kJ/mol) |
| --- | --- | --- |
| CCc1ccc([N-]C(C)=O)cc1 | N | 1461.2 |
| [CH2-]C(=O)Nc1ccc(CC)cc1 | C | 1540.0 |